Computed reaction energies (gas phase, 298.15 K, ±3 kJ/mol)

reaction	heat of reaction (kJ/mol)	Gibbs energy of reaction (kJ/mol)
COC1CCS1 + ClCl → COC1CC(Cl)S1 + Cl	-124.5	-122.3
COC1CCS1 + ClCl → COC1(Cl)CCS1 + Cl	-136.5	-133.1
COC1CCS1 + OO → COC1CCS1=O + O	-220.8	-215.9
COC1CCSC(O)C1 → COC1C=CSCC1 + O	46.1	-4.7
COC1CCSC(O)C1 + ClCl → COC1CCSC(O)C1Cl + Cl	-117.6	-115.9
COC1CCSC(O)C1 → COC1CCSC(=O)C1 + [H][H]	57.3	18.0
COC1CCSC(O)C1 + OO → COC1CCS(=O)C(O)C1 + O	-212.3	-209.4
COC1CCSC(S)C1 + ClCl → COC1CC(S)SC(Cl)C1 + Cl	-118.2	-116.5
COC1CCSC(S)C1 + OO → COC1CCS(=O)C(S)C1 + O	-220.6	-212.4
COC1CCSC(S)C1 + ClCl → COC1CCSC(S)C1Cl + Cl	-114.7	-109.4
COC1CCSC1C + ClCl → COC1CCSC1(C)Cl + Cl	-127.1	-124.2
COC1CCSC1C + ClCl → COC1CCSC1CCl + Cl	-124.0	-121.7
COC1CCSC1C + OO → COC1CCS(=O)C1C + O	-217.7	-211.3